Conformers of OB(O)[C@H]1C[C@H]2C[C@@]2(SC2CCCCCCC2)O1 (calculated, isolated molecules, atoms numbered as in the SMILES, hydrogens last, machine-learned potential, ±0.1 kcal/mol):

conformer	shape	ΔE (kcal/mol)
1	H19-O1-B2-O3 0°; O1-B2-O3-H20 180°; O1-B2-C4-C5 66°; C7-C8-S9-C10 66°; C8-S9-C10-C11 -171°; hydrogen bond O3-H···O18 2.15 Å	0.00
2	H19-O1-B2-O3 -1°; O1-B2-O3-H20 179°; O1-B2-C4-C5 66°; C7-C8-S9-C10 68°; C8-S9-C10-C11 -166°; hydrogen bond O3-H···O18 2.16 Å	0.01